A distorted molecule: calculated positions (Å) and forces (kJ/mol/Å, ±0.9); atoms in the order of the SMILES, hydrogens last

## CCCCCc1ccc([N+](=O)[O-])cc1

Energy above the relaxed shape: 27.1 kJ/mol

{"atoms": ["C", "C", "C", "C", "C", "C", "C", "C", "C", "N", "O", "O", "C", "C", "H", "H", "H", "H", "H", "H", "H", "H", "H", "H", "H", "H", "H", "H", "H"],
 "positions": [[-3.922, -0.903, 0.414], [-2.767, -1.598, -0.278], [-1.661, -0.644, -0.714], [-0.496, -1.315, -1.408], [0.592, -0.354, -1.876], [1.267, 0.331, -0.73], [2.139, -0.436, 0.067], [2.796, 0.141, 1.127], [2.507, 1.483, 1.427], [3.223, 2.1, 2.595], [3.979, 1.406, 3.22], [3.005, 3.3, 2.805], [1.655, 2.231, 0.665], [1.054, 1.661, -0.398], [-4.34, -0.118, -0.223], [-3.579, -0.389, 1.319], [-4.72, -1.609, 0.697], [-3.155, -2.126, -1.193], [-2.356, -2.382, 0.357], [-1.313, -0.127, 0.175], [-2.045, 0.159, -1.336], [-0.085, -2.101, -0.811], [-0.909, -1.84, -2.308], [1.346, -0.982, -2.474], [0.188, 0.379, -2.549], [2.391, -1.472, -0.167], [3.468, -0.4, 1.753], [1.499, 3.279, 0.929], [0.357, 2.224, -1.01]],
 "forces": [[-14.9, 21.8, 27.3], [-36.1, -48.5, -129.3], [4.0, 7.1, 65.0], [-99.5, -14.8, -148.0], [100.1, -114.8, -47.4], [56.6, -98.9, 14.0], [20.2, -2.5, -39.9], [-49.4, 107.5, 51.0], [112.7, -86.5, 78.8], [-112.0, 115.0, -128.9], [57.5, -53.2, 62.4], [12.7, -80.3, -0.7], [47.4, 177.1, 140.2], [-122.8, -72.2, -169.4], [-7.9, -21.7, -1.3], [-4.3, -18.1, -2.2], [29.4, 31.4, -14.2], [28.4, 36.7, 71.9], [10.1, 0.7, 10.1], [23.5, 9.8, 30.8], [-27.6, -0.1, -31.6], [37.0, -38.3, 59.7], [34.3, 37.0, 52.1], [-82.5, 99.4, 81.6], [-29.5, 32.5, -37.7], [-34.9, 28.4, -12.2], [34.2, -24.2, 20.7], [0.8, -38.3, -9.2], [12.4, 7.9, 6.2]]}